A relaxed molecule: computed positions (Å); atoms in no particular order

atom x y z
H1 -1.771 0.202 -0.545
H2 -1.470 0.451 2.388
C3 -0.084 -0.967 -0.205
H4 1.471 -1.536 -2.248
O5 -2.879 -1.353 1.837
H6 -2.528 -2.128 0.015
O7 1.003 -0.945 0.310
C8 2.064 2.175 0.252
C9 -2.329 -1.349 0.766
O10 0.010 1.581 -1.311
H11 -0.201 2.475 2.169
O12 -0.375 -1.642 -1.320
S13 0.346 2.485 -0.180
H14 2.662 2.542 -0.578
H15 2.193 1.105 0.392
C16 -1.051 0.700 1.422
C17 -0.343 1.824 1.315
C18 -1.332 -0.285 0.330
C19 0.748 -2.285 -1.936
H20 1.218 -2.975 -1.240
H21 2.305 2.727 1.159
H22 0.348 -2.813 -2.793

Bonds of each atom but hydrogen, with their lengths:
C3: O7 1.203, O12 1.335, C18 1.519
O5: C9 1.204
O7: C3 1.203
C8: S13 1.798, H14 1.087, H15 1.087, H21 1.089
C9: O5 1.204, H6 1.100, C18 1.522
O10: S13 1.486
O12: C3 1.335, C19 1.433
S13: C8 1.798, O10 1.486, C17 1.774
C16: H2 1.082, C17 1.333, C18 1.497
C17: H11 1.083, S13 1.774, C16 1.333
C18: H1 1.093, C3 1.519, C9 1.522, C16 1.497
C19: H4 1.087, O12 1.433, H20 1.087, H22 1.083

Double bonds: C3=O7, O5=C9, O10=S13, C16=C17

C18 [C@@H]: H1, C9, C16 clockwise seen from C3
C16=C17 Z: C18 and S13 on the same side

SMILES: COC(=O)[C@@H](C=O)/C=C\[S@@](C)=O

Atoms in the order of the SMILES: C19, O12, C3, O7, C18, C9, O5, C16, C17, S13, C8, O10